Distorted molecules: computed positions (Å) and forces (kcal/mol/Å, ±0.2); atoms in the order of the SMILES, hydrogens last

## O=[N+]([O-])c1ccc(/C=C(\O)C[SiH3])cc1

Energy above the relaxed shape: 187.5 kcal/mol

atom x y z Fx Fy Fz
O1 -2.476 2.748 3.599 -81.5 -43.3 200.1
N2 -2.167 3.188 2.614 60.7 84.2 -139.9
O3 -2.249 4.362 2.284 -3.4 13.7 -13.4
C4 -1.538 2.207 1.738 -18.4 229.8 -97.5
C5 -1.244 2.616 0.440 -10.4 -12.6 -22.7
C6 -0.809 1.683 -0.446 11.1 -81.6 30.0
C7 -0.586 0.306 0.003 -63.8 -8.7 92.8
C8 -0.296 -0.741 -0.993 52.2 -1.1 75.6
C9 0.670 -1.682 -0.634 -50.2 -20.9 -119.8
O10 1.296 -1.807 0.483 2.0 43.8 117.8
C11 1.193 -2.854 -1.667 14.1 354.0 -143.7
Si12 2.912 -2.076 -2.294 -92.1 -114.2 -98.4
C13 -1.069 -0.082 1.478 27.1 485.3 -174.6
C14 -1.488 1.144 2.316 62.7 -364.6 33.3
H15 -1.615 3.556 0.119 2.9 18.7 -0.8
H16 -0.739 1.631 -1.503 3.0 34.6 -20.7
H17 -0.594 -0.451 -1.955 -3.8 -14.4 -33.5
H18 1.001 -1.091 1.259 18.7 -51.4 -73.4
H19 1.152 -3.614 -1.233 -2.6 -274.0 149.9
H20 0.608 -2.847 -2.623 3.1 -0.1 25.1
H21 3.863 -2.099 -1.431 88.0 12.2 87.0
H22 2.660 -0.947 -3.088 -5.6 32.7 -10.1
H23 3.411 -3.253 -3.383 -12.9 38.1 29.7
H24 -1.036 -0.909 1.659 6.3 -375.9 100.9
H25 -1.727 0.825 3.305 -7.2 15.6 6.2

## CC[C@@H]1C=C[C@@H](C(C)C)C=C1

Energy above the relaxed shape: 10.9 kcal/mol

atom x y z Fx Fy Fz
C1 -0.482 0.906 3.324 -71.8 -3.7 -0.6
C2 -1.816 0.740 2.490 33.4 29.2 9.3
C3 -1.546 0.288 1.068 -24.1 -9.8 -22.1
C4 -0.930 -1.087 1.021 42.4 11.4 -32.8
C5 0.245 -1.350 0.348 -53.6 -0.8 45.9
C6 1.046 -0.349 -0.401 -53.1 5.3 -18.9
C7 1.172 -0.853 -1.869 26.9 -6.0 17.8
C8 2.196 -0.032 -2.582 13.8 32.0 -54.4
C9 -0.122 -0.909 -2.633 -17.2 3.2 13.8
C10 0.372 1.024 -0.342 37.1 -13.6 -8.6
C11 -0.737 1.306 0.303 -22.5 -14.1 15.5
H12 -0.006 -0.031 3.359 16.6 -26.2 4.7
H13 -0.771 1.228 4.323 7.1 0.4 1.0
H14 0.144 1.600 2.866 24.5 28.1 -14.7
H15 -2.359 1.703 2.438 5.1 -9.7 4.9
H16 -2.433 0.025 2.984 -13.8 -11.7 8.6
H17 -2.575 0.221 0.579 24.8 1.1 8.6
H18 -1.458 -1.881 1.524 -0.3 -4.2 2.3
H19 0.571 -2.378 0.418 8.3 -1.4 -6.5
H20 2.012 -0.277 0.033 26.1 1.5 6.0
H21 1.628 -1.854 -1.800 -10.5 0.4 1.2
H22 2.412 -0.442 -3.623 -3.5 6.4 29.5
H23 3.159 0.096 -2.063 -9.3 -6.1 -0.8
H24 1.813 0.999 -2.805 6.2 -16.8 7.8
H25 -0.875 -1.513 -2.113 4.5 0.1 -3.6
H26 -0.566 0.077 -2.766 3.0 3.5 3.1
H27 0.035 -1.298 -3.617 2.8 -9.7 -13.2
H28 0.919 1.820 -0.828 -0.8 2.6 -2.9
H29 -1.121 2.308 0.316 -1.9 8.8 -1.0

## C[C@H](c1ccccc1)c1ccc([N+](=O)[O-])cc1

Energy above the relaxed shape: 45.6 kcal/mol

atom x y z Fx Fy Fz
C1 -1.259 -1.589 -1.629 68.1 16.8 82.0
C2 -0.683 -0.176 -1.204 10.4 -47.4 14.0
C3 0.818 0.039 -1.530 -75.3 -103.2 -2.5
C4 1.621 -1.070 -1.904 45.4 67.0 -4.8
C5 2.978 -0.764 -2.233 5.4 -63.0 9.0
C6 3.491 0.542 -2.139 -104.8 -43.6 27.9
C7 2.608 1.508 -1.682 32.8 90.5 -29.9
C8 1.251 1.279 -1.451 51.5 72.7 5.9
C9 -1.002 0.086 0.274 116.1 -83.0 -38.6
C10 -0.119 -0.543 1.220 -43.0 47.0 28.5
C11 -0.429 -0.274 2.606 111.3 -104.6 -36.5
C12 -1.535 0.359 2.932 -69.8 53.6 10.7
N13 -1.861 0.560 4.344 -42.8 -8.2 2.8
O14 -2.935 1.087 4.674 19.5 1.9 -18.9
O15 -1.118 0.040 5.129 27.5 -6.5 27.2
C16 -2.400 0.886 1.979 18.6 3.8 26.5
C17 -2.062 0.754 0.661 -81.6 45.8 15.4
H18 -0.752 -2.391 -1.031 -12.2 13.3 -11.5
H19 -2.264 -1.601 -1.415 -54.6 -2.6 12.6
H20 -1.111 -1.769 -2.615 12.1 -10.5 -68.8
H21 -1.266 0.466 -1.783 -16.6 36.7 -21.8
H22 1.252 -2.057 -1.948 -7.4 -17.8 -1.0
H23 3.673 -1.693 -2.432 -29.9 49.3 2.4
H24 4.460 0.695 -2.291 85.8 21.0 -17.0
H25 3.003 2.644 -1.750 -22.6 -62.0 13.3
H26 0.609 2.120 -1.184 2.9 -9.0 -1.1
H27 0.768 -1.095 0.914 -8.0 3.9 3.5
H28 0.213 -0.851 3.358 -24.7 32.8 -20.9
H29 -3.211 1.482 2.310 -17.2 5.3 3.3
H30 -2.757 1.215 -0.021 3.1 -0.2 -11.9

## C=C[C@H](O/C=C/CC(C)=O)C(=C)C

Energy above the relaxed shape: 26.9 kcal/mol

atom x y z Fx Fy Fz
C1 -1.255 -0.149 3.581 -0.1 -0.4 0.0
C2 -0.635 0.765 2.840 0.2 0.1 -0.1
C3 -0.107 0.543 1.452 0.4 -0.8 0.2
O4 -0.476 -0.768 1.049 -0.3 0.3 1.1
C5 -0.342 -1.076 -0.264 0.6 0.8 -0.8
C6 0.116 -0.307 -1.256 0.3 -2.2 -0.8
C7 0.159 -0.799 -2.675 1.6 -15.6 12.8
C8 -0.814 0.011 -3.515 -121.7 -319.5 206.1
C9 -2.251 -0.439 -3.499 -12.7 -13.4 6.9
O10 -0.491 0.864 -4.066 132.6 349.7 -225.9
C11 1.397 0.737 1.441 0.0 0.3 0.2
C12 1.920 1.895 1.040 -0.2 -0.4 0.1
C13 2.212 -0.405 1.962 -0.2 -0.1 0.3
H14 -1.593 0.092 4.578 -0.1 -0.1 -0.1
H15 -1.439 -1.145 3.205 0.0 0.4 0.1
H16 -0.450 1.759 3.229 0.0 0.1 0.1
H17 -0.567 1.270 0.775 -0.3 0.5 -0.4
H18 -0.668 -2.093 -0.443 0.2 0.0 -0.1
H19 0.465 0.699 -1.077 0.2 0.4 0.6
H20 1.153 -0.666 -3.099 0.0 0.3 -0.7
H21 -0.110 -1.857 -2.710 1.5 -0.5 1.2
H22 -2.567 -0.666 -2.481 -1.7 -0.3 -0.6
H23 -2.889 0.323 -3.935 0.6 0.4 0.1
H24 -2.337 -1.359 -4.079 -1.0 -0.2 0.2
H25 1.295 2.689 0.651 0.1 0.1 0.0
H26 2.985 2.078 1.090 -0.2 0.1 0.0
H27 2.140 -1.260 1.290 -0.1 -0.2 -0.1
H28 1.844 -0.729 2.936 0.2 0.2 -0.3
H29 3.258 -0.122 2.053 0.2 0.2 0.0

## CO/C=N/OC(=O)CC#N

Energy above the relaxed shape: 12.4 kcal/mol

atom x y z Fx Fy Fz
C1 1.205 1.074 2.926 0.1 -1.4 0.6
O2 1.049 -0.325 2.655 1.5 0.2 3.6
C3 0.566 -0.622 1.459 0.1 3.3 -0.5
N4 0.259 0.289 0.619 0.5 -7.4 1.8
O5 -0.221 -0.379 -0.546 -2.2 32.4 -8.5
C6 -0.570 0.581 -1.514 -14.8 -282.7 -18.4
O7 -0.524 1.676 -1.473 12.1 234.1 14.4
C8 -1.048 -0.272 -2.748 2.7 17.6 6.2
C9 -1.230 -1.710 -2.579 2.1 6.6 4.7
N10 -1.385 -2.849 -2.467 -0.4 -1.6 -0.6
H11 1.611 1.127 3.929 -0.2 0.2 -0.4
H12 0.243 1.576 2.868 -0.2 0.1 0.0
H13 1.885 1.520 2.206 0.2 0.3 -0.3
H14 0.463 -1.684 1.275 -0.2 0.1 -0.1
H15 -0.318 -0.090 -3.536 -0.2 -0.5 -0.8
H16 -1.983 0.183 -3.067 -1.0 -1.2 -1.9

## Cc1ccc(/C=C/C=C/C=C\CN)cc1

Energy above the relaxed shape: 136.1 kcal/mol

atom x y z Fx Fy Fz
C1 -5.122 -2.049 -3.141 50.7 -181.0 -17.3
C2 -3.804 -1.949 -2.439 -20.8 26.7 -23.5
C3 -2.840 -2.956 -2.421 33.5 35.2 31.1
C4 -1.589 -2.777 -1.852 0.9 43.7 46.6
C5 -1.240 -1.520 -1.174 -36.9 47.4 -4.1
C6 0.039 -1.307 -0.426 -22.8 -10.9 -29.3
C7 0.504 -0.225 0.198 35.7 -19.5 26.1
C8 1.834 -0.113 0.941 -148.1 -263.6 -197.2
C9 2.162 0.866 1.534 66.6 230.3 109.2
C10 3.449 0.960 2.083 68.6 -114.5 -7.2
C11 4.009 1.840 2.836 -144.2 119.7 -19.8
C12 3.235 3.207 3.092 239.8 5.6 115.8
N13 4.093 4.408 2.611 -84.1 -31.5 -99.6
C14 -2.189 -0.426 -1.218 -70.0 -93.0 -70.7
C15 -3.576 -0.702 -1.946 285.2 -166.2 80.4
H16 -5.044 -2.065 -4.226 1.6 3.1 0.8
H17 -5.824 -1.445 -2.826 -76.5 77.1 37.2
H18 -5.536 -3.210 -2.844 17.9 68.8 -22.8
H19 -3.033 -3.930 -2.665 -21.1 -48.7 -25.4
H20 -0.961 -3.638 -1.637 1.8 3.4 -10.6
H21 0.635 -2.159 -0.533 29.9 -28.6 5.0
H22 -0.139 0.579 0.276 -26.4 43.4 4.1
H23 2.351 -1.057 0.713 14.3 15.7 18.6
H24 1.533 1.748 1.526 -3.5 -0.1 5.9
H25 4.104 -0.034 1.953 -35.7 46.1 2.3
H26 4.815 1.737 3.355 115.9 -15.5 59.9
H27 3.249 3.457 4.236 -11.3 -21.1 -43.3
H28 2.375 3.354 2.738 -155.4 12.9 -67.1
H29 4.971 4.470 2.959 70.5 -5.6 47.4
H30 4.317 4.244 1.562 -18.5 8.7 48.8
H31 -2.045 0.561 -0.886 11.1 19.3 14.8
H32 -4.157 -0.020 -2.001 -168.7 193.1 -15.7